## Geometry (calculated, gas phase, Å, at the energy minimum)

25
C7H14O3S
H 0.3119 1.0536 -2.8975
H -1.8538 -1.8182 -0.4572
C -0.6692 -0.6066 -1.7700
H 0.4357 1.1146 0.0532
H 0.1994 -1.2373 -1.9170
H -1.1295 -0.7239 -3.9431
O -1.2948 -1.1435 1.8570
C -1.4025 -0.8249 -0.4742
S 1.2055 0.8533 2.2425
O 1.4188 2.2443 2.5063
C -0.5926 0.7673 -2.3824
C -0.5177 -0.7246 0.7589
C 2.6838 0.2038 1.5250
H -1.0954 1.5719 -1.8648
H 3.4298 0.2440 2.3154
H 2.9808 0.8337 0.6915
H -0.8284 1.3481 1.2788
H -2.5245 -0.1938 -2.9006
H 0.3401 -1.3977 0.6215
O 0.8267 -0.0271 3.3198
H -0.7635 -1.0169 2.6530
H 2.5227 -0.8245 1.2145
C -1.4546 -0.2931 -3.0092
H -2.2195 -0.1047 -0.3796
C -0.0092 0.7021 0.9581
SMILES: CS(=O)(=O)C[C@@H](O)CC1CC1

23
C5H13NO3S
C 0.2042 -0.2065 -0.1667
H -2.0478 0.2974 2.8204
C 1.5176 0.3240 -0.7312
N 0.4777 1.7192 -2.4746
H -0.0943 -1.0918 -0.7409
H 0.5117 0.2430 1.9300
H -3.1361 -1.0838 2.5072
H 1.0823 -0.2496 -2.7478
O -1.3123 -2.5816 0.9596
H 1.2257 -1.2931 1.3991
C -2.3201 -0.4815 2.1142
H 0.8616 2.6031 -2.1649
C 1.4386 0.6356 -2.2191
O -0.8200 0.7725 -0.2144
H 0.3008 1.8105 -3.4654
H -2.5569 -0.0655 1.1411
H -0.7268 1.2160 -1.0749
C 0.3737 -0.6219 1.2814
S -0.9643 -1.5942 1.9422
H 2.2971 -0.4245 -0.5761
H 1.8096 1.2199 -0.1752
O -0.5603 -2.0082 3.2564
H 2.4383 0.8610 -2.6003
SMILES: CS(=O)(=O)C[C@@H](O)CCN

18
C4H9FO3S
F 2.0080 -1.7315 1.0481
H -0.0969 -1.4947 -0.3341
H 0.7673 0.9701 -1.9705
H 2.0385 -0.2969 2.4678
H 1.2485 0.6043 0.3103
H 0.6510 -1.4133 2.5052
O -2.4697 -0.3048 -1.5121
H 0.0229 -0.4643 -2.7576
C 0.5399 0.1185 0.9919
O -1.4701 1.7006 -0.4384
H -1.3205 -0.9675 0.8436
H -0.6197 1.1712 -3.0721
C 1.3203 -0.8438 1.8618
S -1.3201 0.3889 -1.0192
H -0.5988 1.6278 1.3490
O -0.0336 1.0481 1.8754
C -0.1519 0.5213 -2.3364
C -0.5150 -0.6341 0.1874
SMILES: CS(=O)(=O)C[C@@H](O)CF

20
C4H10O5S
O 0.8445 -3.1046 -0.0579
H 0.4020 1.5639 2.2726
H -2.0244 -0.6524 1.1313
C 0.1470 -1.5101 -1.9831
H 1.2025 -1.3499 -2.1823
C 0.0334 1.7651 1.2660
H 0.6536 -0.9985 1.6446
H -0.7307 2.5413 1.3087
O -1.6581 0.1712 1.4772
O 0.7106 2.6127 -0.7577
C 0.4851 -0.6114 0.6386
H -0.8797 0.7288 -0.3552
H 1.4321 -0.2731 0.2188
H -0.4346 -0.6120 -2.1699
H -0.2327 -2.3363 -2.5797
O -1.4626 -2.1829 -0.0608
S -0.0503 -2.0149 -0.3028
C -0.5566 0.5009 0.6653
H 0.9432 3.5475 -0.7365
O 1.1757 2.2148 0.5629
SMILES: CS(=O)(=O)C[C@@H](O)COO